**Isomers, calculated (gas phase, 298.15 K, machine-learned potential, ±1.3 kJ/mol)**

**C8H14OS2**

isomer	ΔH relative to the lowest isomer listed (kJ/mol)
CS[C@H]1CCC(=O)[C@H](SC)C1	0
CS[C@H]1CCC(=O)[C@@H](SC)C1	10

**C4H8F2N2O**

isomer	ΔH relative to the lowest isomer listed (kJ/mol)
NCC(=O)NCC(F)F	0
NC/C(CC(F)F)=N/O	188